Calculated positions (Å) and forces (eV/Å, ±0.009), a distorted molecule. Atoms in the order of the SMILES, hydrogens last

CS(=O)(=O)[C@@](N)(O)CF:

Energy above the relaxed shape: 0.543 eV

C1: at (-1.655, 1.432, -0.137); force (-0.042, -0.145, 0.148)
S2: at (-0.710, 0.206, -0.976); force (-4.215, -4.329, 8.231)
O3: at (-0.163, 0.759, -2.044); force (4.390, 4.457, -8.689)
O4: at (-1.492, -0.991, -1.118); force (0.013, 0.037, 0.142)
C5: at (0.701, -0.217, 0.135); force (-0.346, -0.093, 0.160)
N6: at (1.713, -0.848, -0.650); force (0.046, 0.028, -0.070)
O7: at (1.156, 1.007, 0.634); force (0.056, 0.034, -0.022)
C8: at (0.259, -1.159, 1.240); force (0.086, 0.009, 0.022)
F9: at (-0.696, -0.545, 2.023); force (0.009, -0.006, -0.013)
H10: at (-2.446, 1.707, -0.832); force (-0.001, -0.014, 0.013)
H11: at (-2.062, 1.000, 0.771); force (-0.030, 0.069, 0.006)
H12: at (-1.010, 2.278, 0.074); force (-0.004, 0.003, 0.014)
H13: at (1.813, -0.354, -1.531); force (0.040, -0.036, 0.011)
H14: at (1.479, -1.810, -0.858); force (-0.008, -0.012, 0.001)
H15: at (2.115, 0.940, 0.672); force (0.011, 0.003, 0.024)
H16: at (1.121, -1.389, 1.865); force (-0.001, -0.012, 0.029)
H17: at (-0.173, -2.066, 0.822); force (-0.006, 0.008, -0.006)